Enthalpies of homolysis of NCCF, calculated (isolated molecules, 298.15 K, ±1.6 kJ/mol):

bond	radicals formed	enthalpy of homolysis (kJ/mol)
C-C	[CH2]N + [CH2]F	357.1
C-N	[NH2] + [CH2]CF	364.2
C-H	N[CH]CF + [H]	381.2
C-H	NC[CH]F + [H]	418.2
N-H	[NH]CCF + [H]	422.4
C-F	[CH2]CN + [F]	476.5